# Calculated conformers of C=CO[C@H](/C=C\C(=O)O)C1CC1 (isolated molecules, atoms numbered as in the SMILES, hydrogens last, machine-learned potential, ±0.1 kcal/mol)

conformer,shape,relative energy (kcal/mol)
1,C1-C2-O3-C4 1°; C2-O3-C4-C5 -75°; O3-C4-C5-C6 157°; C5-C6-C7-O8 7°; C6-C7-O9-H19 -180°,0.00
2,C1-C2-O3-C4 166°; C2-O3-C4-C5 -74°; O3-C4-C5-C6 136°; C5-C6-C7-O8 9°; C6-C7-O9-H19 -180°,1.17
3,C1-C2-O3-C4 -161°; C2-O3-C4-C5 -163°; O3-C4-C5-C6 139°; C5-C6-C7-O8 8°; C6-C7-O9-H19 180°,1.48
4,C1-C2-O3-C4 -1°; C2-O3-C4-C5 -147°; O3-C4-C5-C6 138°; C5-C6-C7-O8 9°; C6-C7-O9-H19 180°,1.77
5,C1-C2-O3-C4 167°; C2-O3-C4-C5 -78°; O3-C4-C5-C6 119°; C5-C6-C7-O8 -7°; C6-C7-O9-H19 180°,1.95